Computed bond dissociation enthalpies of CC#CCC(O)O (gas phase, 298.15 K, ±1.8 kJ/mol):

bond: radicals formed, bond dissociation enthalpy (kJ/mol)
C-C: methyl radical ([CH3]) + [C]#CCC(O)O, 524.9
C-C: [C]#CC + [CH2]C(O)O, 527.0
C-C: [CH2]C#CC + O[CH]O, 336.1
C-O: CC#CC[CH]O + hydroxyl radical ([OH]), 418.1
C-H: [CH2]C#CCC(O)O + hydrogen atom ([H]), 381.4
C-H: CC#C[CH]C(O)O + hydrogen atom ([H]), 381.2
C-H: CC#CC[C](O)O + hydrogen atom ([H]), 399.7
O-H: CC#CCC([O])O + hydrogen atom ([H]), 448.2